# Computed geometry (isolated molecules, Å, at the energy minimum)

## CC(=O)[C@H]1CCCC[C@H](Sc2ccnc(S(C)(=O)=O)c2)CC1, C16H23NO3S2

Rotational constants (GHz): 0.371, 0.120, 0.098

45
CC(=O)[C@H]1CCCC[C@H](Sc2ccnc(S(C)(=O)=O)c2)CC1 C16H23NO3S2
H 0.6767 -2.2211 0.5513
S -4.7475 0.9549 0.4235
H -1.1617 3.5439 -2.9188
C 3.4423 -1.6217 0.1084
C 2.6295 -2.0651 3.7798
H 4.5352 -0.3765 -1.2609
H 2.5581 -2.9430 4.4138
H 1.7899 -1.3947 3.9631
H -0.3119 0.3747 0.5933
C 3.4990 -0.5062 -0.9458
C -3.5570 1.7835 -0.6184
H 1.3198 -2.2623 -1.4722
N -3.9084 2.9849 -1.0580
H 4.4424 -1.7625 0.5225
C -1.8283 3.0068 -2.2586
C 1.2688 -1.3198 -2.0194
C 2.5121 -1.3662 1.2975
H 1.3423 0.6925 0.1742
C 0.2503 -0.4313 -1.3026
H 2.8013 -0.4193 1.7673
C 0.5750 -0.0792 0.1513
H 3.1835 -2.5779 -0.3489
O 2.8379 -3.6260 1.9952
H -5.7206 3.0339 0.8973
H -0.7006 -0.9675 -1.3357
H -4.4583 2.5864 2.0934
C 2.6797 -0.7720 -2.2125
H 3.2142 0.4461 -0.4979
H 0.4827 -1.2245 1.9644
H 3.2180 -1.5107 -2.8109
H -6.0531 1.7755 2.1308
C 1.0028 -1.2830 1.0060
O -4.0216 -0.0197 1.1886
C -5.2973 2.2368 1.4990
C -2.3843 1.1101 -0.9207
C -3.0307 3.5781 -1.8753
H 0.8582 -1.5640 -3.0005
H 3.5392 -1.5131 4.0227
C -1.4806 1.7395 -1.7768
H 2.6468 0.1382 -2.8165
H -3.3038 4.5609 -2.2348
C 2.6842 -2.4717 2.3299
H -2.2133 0.1396 -0.4833
S 0.0404 1.0681 -2.3149
O -5.8513 0.5446 -0.3900

## CC(=O)[C@H]1CCCC[C@@H](Sc2ccnc(S(C)(=O)=O)c2)CC1, C16H23NO3S2

Rotational constants (GHz): 0.395, 0.125, 0.110

45
CC(=O)[C@H]1CCCC[C@@H](Sc2ccnc(S(C)(=O)=O)c2)CC1 C16H23NO3S2
H -2.2792 4.7869 4.4491
C -0.9841 0.6102 -3.9398
S -1.3814 3.5105 2.7567
O -2.3703 2.4693 2.7548
C 0.1761 -1.2284 0.5688
H -0.7977 -3.0596 0.0982
H -2.0729 0.5838 -3.9710
C -1.0769 -1.6949 -2.7454
C -0.1795 -0.4146 -0.6793
O -1.4408 4.5476 1.7714
C 1.5083 0.8589 1.9028
C 2.6245 1.5969 2.3113
N 1.2529 3.4337 3.0290
H -0.9209 -3.7114 -2.0296
H 0.6889 -0.3657 -1.3352
H 2.2372 -3.1250 -0.2139
S 1.7940 -0.7336 1.2418
C -0.4068 -0.7735 -3.7611
C 1.2255 -3.3466 -0.5629
H -0.2535 -3.4368 -3.6197
H -0.5634 -1.0247 1.3464
H -0.3690 0.6125 -0.3661
C 0.2040 -2.7496 0.4002
H -2.0640 -0.1166 -1.6820
H 1.5299 -1.9547 -2.1972
H 0.3658 -3.1841 1.3884
H 1.1158 -4.4320 -0.4948
H 3.6208 1.1939 2.1934
H -0.6733 0.9487 1.8409
C -0.3143 -3.0167 -2.6169
C 2.4473 2.8522 2.8710
H -0.5909 1.0426 -4.8544
H -2.0461 -1.9295 -3.2056
H -1.2442 3.4820 5.1036
C 0.2537 1.4400 2.0898
O 0.5377 -1.1417 -4.4261
H -0.4941 4.9454 4.3817
C -1.4035 -0.9493 -1.4424
C -1.3336 4.2588 4.3499
C 0.2110 2.7136 2.6327
H -1.9921 -1.6072 -0.8006
C 1.1073 -2.9432 -2.0343
H 3.3033 3.4264 3.1989
H -0.6982 1.2416 -3.0974
H 1.7469 -3.6166 -2.6053

## CC(=O)[C@H]1CCCC[C@@]1(SCCl)C(N)=O, C10H16ClNO2S

Rotational constants (GHz): 0.571, 0.423, 0.410

31
CC(=O)[C@H]1CCCC[C@@]1(SCCl)C(N)=O C10H16ClNO2S
C -0.5888 -0.9907 -1.4458
H 0.3717 -0.9506 4.0005
H 0.3844 -1.5423 0.3378
H -2.5463 1.9388 0.8067
H -0.4863 -1.5688 2.5615
C -0.3667 0.4540 0.6132
H 1.8269 2.2776 0.3848
C -1.8035 0.0195 0.9096
H -0.5784 2.6025 0.7337
C 1.6852 -0.2278 -0.7456
H 0.5116 -2.7782 -1.9221
H -1.0578 -3.0233 -1.1683
C 0.2880 -0.6339 -0.2544
H -0.9349 1.8942 -0.8533
H 2.6964 1.3851 -1.7461
Cl 1.8244 -2.0743 2.5426
C -0.2560 1.8590 -0.0011
C 1.1563 2.1969 -0.4733
O -1.3020 -0.1759 -1.9946
H 2.0651 -0.9989 -1.4185
H -3.6776 0.6986 1.2148
O -2.0747 -1.1649 1.0469
H 1.0600 1.1050 -2.3231
H 2.3522 -0.2063 0.1182
N -2.7289 0.9900 1.0663
H -0.9808 -2.5296 -2.8768
C 1.6844 1.1342 -1.4269
S 0.4598 0.6056 2.2531
C -0.5176 -2.4213 -1.9012
H 1.1379 3.1729 -0.9593
C 0.3962 -1.0472 2.9207

## CC(=O)[C@H]1CCCC[C@@H]1/N=N/c1cccc(CCO)c1, C16H22N2O2

Rotational constants (GHz): 0.590, 0.172, 0.143

42
CC(=O)[C@H]1CCCC[C@@H]1/N=N/c1cccc(CCO)c1 C16H22N2O2
H -0.6348 -1.6614 2.0056
C 2.4250 3.0857 0.7134
H -1.7322 -0.6011 4.1909
C 3.2841 2.4056 -3.6595
N -0.5385 -0.3069 -0.4220
H 0.4247 1.2530 -2.0414
H -3.5433 -2.4038 1.4769
C -0.9466 -2.6760 -0.5659
H -0.6131 0.4824 3.3753
H -2.8526 -3.6594 -0.6814
C -2.0538 -3.9502 1.2915
H -2.2263 1.0787 3.8525
H -0.8539 -2.5566 -1.6452
H 1.3979 1.7646 2.0823
O 3.0839 1.0051 -3.6770
C -1.6665 0.2257 3.4818
H -2.7502 -4.7550 1.5305
C -1.4437 -1.3659 0.0398
C -1.8773 -3.8307 -0.2171
H -1.4862 -4.7606 -0.6313
C 0.9991 1.7685 -1.2845
H 0.0559 -2.8793 -0.1767
H 1.2063 2.9245 -3.6590
C 2.5862 3.4457 -0.6166
H 2.9744 3.6054 1.4853
C 2.0940 3.1591 -3.0715
C 0.8456 1.4016 0.0538
H 2.9167 0.7190 -2.7751
C -2.5548 -2.6380 1.8811
H 3.2636 4.2488 -0.8784
H -1.0949 -4.2107 1.7490
H 4.1916 2.6611 -3.1028
N -0.0352 0.3633 0.4960
H -2.4124 -1.1127 -0.4026
O -3.0960 0.3858 1.5814
C 1.8711 2.7949 -1.6300
H 2.2843 4.2305 -3.1598
C 1.5476 2.0605 1.0535
H -2.6649 -2.7232 2.9643
C -2.1966 -0.2038 2.1413
C -1.6099 -1.4723 1.5489
H 3.4316 2.6977 -4.6972

## CC(=O)[C@H]1CCCC[C@H]2CCCC[C@@H](N(B(O)O)[C@H]3CC[C@H]3N)[C@H]21, C18H33BN2O3

Rotational constants (GHz): 0.324, 0.228, 0.184

57
CC(=O)[C@H]1CCCC[C@H]2CCCC[C@@H](N(B(O)O)[C@H]3CC[C@H]3N)[C@H]21 C18H33BN2O3
H 0.0255 0.6341 -3.0159
H 1.1795 2.4044 -1.6069
H 1.6866 0.8455 2.7644
H 0.0596 -2.0750 -2.5958
C 3.1028 1.7552 1.4541
C 1.8351 0.9336 1.6898
C 2.8234 1.2244 -1.0441
H -0.2398 0.3133 3.4950
H 2.7642 -0.6966 -2.7417
H -0.8060 -0.5860 -1.3223
B -0.8088 -1.5899 1.8265
C -0.6619 1.6793 1.8606
H 1.6410 -0.9979 -4.0382
H 0.5260 -2.5399 -0.2321
C 1.3384 1.3332 -1.4353
H -3.2200 1.4076 -0.3713
H 3.3924 1.4037 -1.9607
H 3.1009 2.6260 2.1151
H -3.3037 -3.0555 -1.6923
H -0.6222 1.5120 -0.6826
N -1.1192 -0.8525 0.6633
H 1.5460 1.3021 -3.5590
H 0.5917 -2.4751 2.8988
H -0.0108 2.0124 3.8630
H -4.6259 -0.7554 -1.8305
H 3.9642 1.1502 1.7459
H 2.7478 3.1703 -0.1464
H 1.6458 -2.7691 -2.3211
H -5.0909 -0.2718 -0.1826
C -0.1879 -0.5278 -0.4285
H -1.6057 -2.3920 3.4516
C 0.8760 -1.6120 -0.6831
C -2.5368 -0.5805 0.4258
C -0.6473 1.3070 3.3243
C -3.4270 -1.6919 -0.1809
C 1.0498 -1.8638 -2.1806
H -1.9668 -2.9835 -0.7686
H -2.9870 -0.2699 1.3674
H 3.0858 0.2145 -0.7252
O 0.5021 -1.8860 2.1512
H -2.4442 0.3547 -1.5753
N -2.6861 -2.4188 -1.2052
O -1.6480 2.2070 1.3867
H 1.8312 -1.3943 -0.2090
C -4.2618 -0.5672 -0.8229
H 0.8274 2.6009 0.8145
O -1.8671 -1.9857 2.6267
C 0.2706 0.9578 -0.3801
C 3.2838 2.2309 0.0105
C 0.6034 1.5433 1.0094
H -3.9330 -2.3377 0.5410
H 1.9791 -0.0843 1.3391
C 1.6993 -0.7383 -2.9787
H 4.3387 2.4627 -0.1457
H -1.6603 1.3757 3.7087
C 1.0977 0.6572 -2.7988
C -3.0477 0.3793 -0.6720